Computed bond lengths and angles of C#Cc1ccc2cccc(Br)c2c1 (gas phase, atoms numbered as in the SMILES, hydrogens last):

bond: length (Å)
- C1#C2: 1.207
- C2-C3: 1.430
- C3:C4: 1.419
- C4:C5: 1.366
- C5:C6: 1.417
- C6:C7: 1.415
- C7:C8: 1.369
- C8:C9: 1.411
- C9:C10: 1.370
- C10-Br11: 1.891
- C10:C12: 1.421
- C12:C13: 1.413
- C13:C3: 1.378
- C12:C6: 1.422

angle: value (degrees)
- C1-C2-C3: 179.2
- C2-C3-C4: 119.6
- C2-C3-C13: 120.4
- C4-C3-C13: 120.0
- C3-C4-C5: 120.1
- C4-C5-C6: 121.2
- C5-C6-C7: 121.2
- C5-C6-C12: 118.8
- C7-C6-C12: 120.0
- C6-C7-C8: 120.6
- C7-C8-C9: 120.3
- C8-C9-C10: 119.8
- C9-C10-Br11: 118.0
- C9-C10-C12: 121.9